Conformers (computed, gas phase, atoms numbered as in the SMILES, hydrogens last, machine-learned potential, ±0.4 kJ/mol):

**CC(C)(C)/C=N\C(=O)Cc1ccc(F)cc1**

| conformer | shape | energy above the lowest (kJ/mol) |
| --- | --- | --- |
| 1 | C1-C2-C5-N6 7°; C5-N6-C7-O8 -83°; N6-C7-C9-C10 -44°; C7-C9-C10-C11 79° | 0.0 |
| 2 | C1-C2-C5-N6 153°; C5-N6-C7-O8 67°; N6-C7-C9-C10 63°; C7-C9-C10-C11 -79° | 3.0 |
| 3 | C1-C2-C5-N6 -35°; C5-N6-C7-O8 -76°; N6-C7-C9-C10 -154°; C7-C9-C10-C11 114° | 5.1 |
| 4 | C1-C2-C5-N6 84°; C5-N6-C7-O8 -77°; N6-C7-C9-C10 -160°; C7-C9-C10-C11 -65° | 5.1 |

**CS(=O)(=O)c1ccnc(C(=O)O)n1**

| conformer | shape | energy above the lowest (kJ/mol) |
| --- | --- | --- |
| 1 | C1-S2-C5-C6 180°; N8-C9-C10-O11 180°; C9-C10-O12-H19 0°; hydrogen bond O12-H···N8 2.00 Å | 0.0 |
| 2 | C1-S2-C5-C6 -125°; N8-C9-C10-O11 5°; C9-C10-O12-H19 1°; hydrogen bond O12-H···N13 2.01 Å | 6.2 |
| 3 | C1-S2-C5-C6 146°; N8-C9-C10-O11 -164°; C9-C10-O12-H19 -180° | 7.4 |
| 4 | C1-S2-C5-C6 142°; N8-C9-C10-O11 -1°; C9-C10-O12-H19 180° | 9.0 |